Reaction enthalpies from bond strengths (computed, gas phase, 298.15 K, bond dissociation enthalpies in kJ/mol, ±2 kJ/mol)

C=CC[SiH2]OC + methane, C → CO[SiH2]C + propene, C=CC: ΔH 2.2 kJ/mol
  broken: Si-C in C=CC[SiH2]OC 316.6, C-H in methane, C 438.0
  formed: Si-C in CO[SiH2]C 386.8, C-H in propene, C=CC 365.6

C=CC=C(C=O)CC(=O)O + chloromethane, CCl → C=CC=C(C=O)CC(=O)OC + hydrogen chloride, Cl: ΔH 9.8 kJ/mol
  broken: O-H in C=CC=C(C=O)CC(=O)O 458.0, C-Cl in chloromethane, CCl 349.7
  formed: O-C in C=CC=C(C=O)CC(=O)OC 366.8, H-Cl in hydrogen chloride, Cl 431.1